**Calculated conformers of CC(C)c1cc(Br)nc(C(F)(F)F)n1 (gas phase, atoms numbered as in the SMILES, hydrogens last, machine-learned potential, ±0.4 kJ/mol)**

{"conformer": "1", "shape": "C1-C2-C4-C5 -119°; N8-C9-C10-F11 -87°", "relative_energy_kj_per_mol": 0.00}
{"conformer": "2", "shape": "C1-C2-C4-C5 -62°; N8-C9-C10-F11 -33°", "relative_energy_kj_per_mol": 4.08}